Vibrations (computed, gas phase, harmonic):

**Oc1cc(-c2ccc(F)cc2)ccn1, C11H8FNO**

Harmonic vibrations (cm^-1): 56, 68, 100, 194, 224, 272, 309, 364, 419, 424, 461, 484, 519, 537, 562, 576, 638, 667, 724, 737, 759, 831, 834, 838, 861, 891, 922, 964, 981, 986, 1009, 1034, 1067, 1114, 1126, 1179, 1198, 1260, 1270, 1278, 1306, 1326, 1345, 1366, 1436, 1486, 1520, 1561, 1607, 1642, 1659, 1669, 3184, 3193, 3194, 3212, 3214, 3218, 3219, 3791
Zero-point energy: 436 kJ/mol
Entropy at 298.15 K (vibrations below 60 cm^-1 counted as 60): 429.4 J/(mol K)
Rotational constants (GHz): 2.157, 0.323, 0.289

**C=CN1CCC[C@H]2C[C@@H](Sc3cnccn3)N(C)C[C@@H]21, C15H22N4S**

Harmonic vibrations (cm^-1): 22, 30, 36, 52, 96, 102, 122, 159, 178, 191, 199, 236, 248, 255, 284, 313, 357, 366, 388, 405, 410, 450, 464, 478, 483, 492, 536, 560, 584, 610, 628, 689, 762, 771, 776, 784, 802, 837, 847, 850, 888, 900, 947, 959, 982, 986, 992, 1013, 1024, 1029, 1040, 1058, 1067, 1084, 1107, 1124, 1131, 1148, 1151, 1164, 1172, 1185, 1191, 1215, 1226, 1228, 1247, 1258, 1265, 1285, 1305, 1310, 1316, 1326, 1346, 1348, 1355, 1364, 1378, 1392, 1395, 1402, 1414, 1415, 1430, 1458, 1469, 1481, 1488, 1493, 1498, 1508, 1510, 1511, 1516, 1561, 1608, 1672, 2921, 2970, 2975, 2988, 3007, 3028, 3034, 3037, 3048, 3074, 3090, 3090, 3097, 3098, 3104, 3135, 3163, 3172, 3175, 3181, 3202, 3264
Zero-point energy: 945 kJ/mol
Entropy at 298.15 K (vibrations below 60 cm^-1 counted as 60): 577.7 J/(mol K)
Rotational constants (GHz): 0.801, 0.146, 0.138

**NC(=O)c1cccc2ncnc(C(F)F)c12, C10H7F2N3O**

Harmonic vibrations (cm^-1): 43, 102, 109, 131, 159, 182, 203, 217, 305, 325, 354, 406, 424, 468, 481, 501, 540, 553, 570, 585, 592, 646, 685, 742, 776, 792, 831, 854, 884, 946, 970, 985, 1007, 1031, 1086, 1096, 1114, 1144, 1180, 1201, 1243, 1284, 1306, 1364, 1375, 1388, 1393, 1430, 1445, 1494, 1526, 1605, 1619, 1630, 1651, 1756, 3151, 3192, 3197, 3204, 3219, 3591, 3724
Zero-point energy: 431 kJ/mol
Entropy at 298.15 K (vibrations below 60 cm^-1 counted as 60): 462.3 J/(mol K)
Rotational constants (GHz): 0.665, 0.636, 0.355

**C=CCC(O)(CC=C)OC, C8H14O2**

Harmonic vibrations (cm^-1): 66, 76, 93, 113, 139, 173, 214, 239, 272, 343, 379, 400, 428, 455, 462, 544, 559, 647, 720, 792, 878, 913, 938, 946, 950, 975, 1013, 1032, 1036, 1074, 1092, 1119, 1168, 1186, 1203, 1230, 1274, 1298, 1307, 1326, 1328, 1349, 1425, 1456, 1461, 1471, 1482, 1487, 1509, 1524, 1687, 1695, 3034, 3048, 3059, 3098, 3106, 3114, 3140, 3141, 3144, 3159, 3177, 3235, 3235, 3764
Zero-point energy: 547 kJ/mol
Entropy at 298.15 K (vibrations below 60 cm^-1 counted as 60): 441.5 J/(mol K)
Rotational constants (GHz): 2.225, 0.830, 0.740

**Cc1ccc([C@H]2CC[C@@H](CCl)C2)cc1, C13H17Cl**

Harmonic vibrations (cm^-1): 23, 26, 39, 72, 100, 139, 188, 206, 242, 282, 324, 360, 383, 415, 485, 530, 538, 564, 607, 652, 714, 734, 767, 804, 829, 845, 853, 874, 896, 935, 957, 961, 985, 986, 1007, 1029, 1040, 1064, 1068, 1081, 1114, 1129, 1169, 1195, 1204, 1227, 1237, 1243, 1263, 1270, 1298, 1312, 1328, 1334, 1340, 1346, 1348, 1380, 1397, 1417, 1448, 1488, 1490, 1495, 1496, 1502, 1510, 1556, 1622, 1666, 3015, 3030, 3037, 3050, 3053, 3055, 3084, 3098, 3103, 3104, 3112, 3126, 3144, 3162, 3163, 3178, 3181
Zero-point energy: 707 kJ/mol
Entropy at 298.15 K (vibrations below 60 cm^-1 counted as 60): 488.9 J/(mol K)
Rotational constants (GHz): 1.405, 0.278, 0.251